Reaction thermochemistry (computed, gas phase, 298.15 K, from a machine-learned potential, ±0.6 kcal/mol)

reaction: reaction enthalpy (kcal/mol)
NN1CC(F)CC1=O + ClCl (chlorine) -> NN1CC(F)C(Cl)C1=O + Cl (hydrogen chloride): -25.4
NN1CC(F)CC1=O + ClCl (chlorine) -> NN1CC(F)(Cl)CC1=O + Cl (hydrogen chloride): -29.8